Computed reaction enthalpies from bond strengths (isolated molecules, 298.15 K, bond dissociation enthalpies in kJ/mol, from a machine-learned potential, ±3 kJ/mol):

C#Cc1cccc(CCc2ccccc2)c1 + bromine, BrBr -> C#Cc1cccc(Br)c1 + BrCCc1ccccc1: ΔH -12.9 kJ/mol
  broken: C-C in C#Cc1cccc(CCc2ccccc2)c1 437.4, Br-Br in bromine, BrBr 192.5
  formed: C-Br in C#Cc1cccc(Br)c1 342.3, C-Br in BrCCc1ccccc1 300.5

C=CCCc1cccc(C(=O)O)c1 + chloromethane, CCl -> methane, C + C=CCC(Cl)c1cccc(C(=O)O)c1: ΔH -23.4 kJ/mol
  broken: H-C in C=CCCc1cccc(C(=O)O)c1 370.4, C-Cl in chloromethane, CCl 349.7
  formed: H-C in methane, C 438.0, C-Cl in C=CCC(Cl)c1cccc(C(=O)O)c1 305.5

C=CCCc1cccc(C(=O)OC)c1 + hydrogen bromide, Br -> C=CCCBr + methoxycarbonylbenzene, COC(=O)c1ccccc1: ΔH 27.0 kJ/mol
  broken: C-C in C=CCCc1cccc(C(=O)OC)c1 432.8, Br-H in hydrogen bromide, Br 364.7
  formed: C-Br in C=CCCBr 298.0, C-H in methoxycarbonylbenzene, COC(=O)c1ccccc1 472.5

C=CCCc1cccc(C(C)C)c1 + bromine, BrBr -> C=CBr + CC(C)c1cccc(CCBr)c1: ΔH -20.5 kJ/mol
  broken: C-C in C=CCCc1cccc(C(C)C)c1 422.1, Br-Br in bromine, BrBr 192.5
  formed: C-Br in C=CBr 333.9, C-Br in CC(C)c1cccc(CCBr)c1 301.2

C=CCCc1cccc(CC)c1 + hydrogen chloride, Cl -> C=CCCCl + ethylbenzene, CCc1ccccc1: ΔH 35.6 kJ/mol
  broken: C-C in C=CCCc1cccc(CC)c1 430.3, Cl-H in hydrogen chloride, Cl 431.1
  formed: C-Cl in C=CCCCl 355.4, C-H in ethylbenzene, CCc1ccccc1 470.4